Proton affinities, calculated (gas phase, 298.15 K, machine-learned potential, ±0.5 kcal/mol)

C#CCC(N)CCN

ion formed: atom; proton affinity (kcal/mol)
C#CCC([NH3+])CCN: N; 236.4
C#CCC(N)CC[NH3+]: N; 233.9

NC(=O)C1CNC(=O)C1

NC(=O)C1CNC(=[OH+])C1: O; 215.1
NC(=[OH+])C1CNC(=O)C1: O; 209.1

NC1COC(S)C1

[NH3+]C1COC(S)C1: N; 220.0
NC1C[OH+]C(S)C1: O; 200.5

CC(=NO)C(C)(C)C

CC(=[NH+]O)C(C)(C)C: N; 214.2

NCc1cnco1

NCc1c[nH+]co1: N; 216.2
[NH3+]Cc1cnco1: N; 212.2

O=CC1CCCCC1S

[OH+]=CC1CCCCC1S: O; 199.6
O=CC1CCCCC1[SH2+]: S; 198.6

CCC(=NCCl)OC

CCC(=[NH+]CCl)OC: N; 224.3
CCC(=NCCl)[OH+]C: O; 186.8

CCN1CCN(F)CC1

CC[NH+]1CCN(F)CC1: N; 224.9
CCN1CC[NH+](F)CC1: N; 210.8